Enthalpies of isomers (computed, isolated molecules, 298.15 K, ±0.01 eV)

C3H6BNO4:

isomer,enthalpy above the lowest of these (eV)
O=[N+]([O-])/C=C/CB(O)O,0.054
O=[N+]([O-])/C=C\CB(O)O,0.000

C10H11FN2O:

isomer,enthalpy above the lowest of these (eV)
CC(=O)[C@@H]1CCc2cnncc2[C@@H]1F,0.016
CC(=O)[C@@H]1CCc2cnncc2[C@H]1F,0.000

C14H19FN2O2:

isomer,enthalpy above the lowest of these (eV)
CCc1c(/N=C\[C@@H]2CN[C@@H]2C)cc(F)c(OC)c1O,0.095
CCc1c(/N=C/[C@@H]2CN[C@H]2C)cc(F)c(OC)c1O,0.000
CCc1c(/N=C\[C@@H]2CN[C@H]2C)cc(F)c(OC)c1O,0.092
CCc1c(/N=C/[C@@H]2CN[C@@H]2C)cc(F)c(OC)c1O,0.040